Isomers, calculated (gas phase, 298.15 K)

**C10H16N6O3 (±0.3 kcal/mol)**

isomer	ΔH relative to the lowest isomer listed (kcal/mol)
NN[C@]1(C(=O)Oc2ccnnn2)CC[C@H](NO)CC1	0.0
NN[C@]1(C(=O)Oc2ccnnn2)CC[C@@H](NO)CC1	0.9

**C5H9NO (±0.17 kcal/mol)**

isomer	ΔH relative to the lowest isomer listed (kcal/mol)
C=CC/C(C)=N/O	0.0
C=CC/C(C)=N\O	0.2

**C13H24O (±0.2 kcal/mol)**

isomer	ΔH relative to the lowest isomer listed (kcal/mol)
CC(C)(C)[C@@H]1CC[C@H]2CCOC[C@@H]2C1	0.0
CC(C)(C)[C@@H]1CC[C@@H]2CCOC[C@@H]2C1	1.8
CC(C)(C)[C@@H]1CC[C@H]2CCOC[C@H]2C1	3.1
CC(C)(C)[C@@H]1CC[C@@H]2CCOC[C@H]2C1	4.8

**C9H6F3NO2 (±0.2 kcal/mol)**

isomer	ΔH relative to the lowest isomer listed (kcal/mol)
O=C(/C(=N/O)c1ccccc1)C(F)(F)F	0.0
O=C(/C(=N\O)c1ccccc1)C(F)(F)F	1.6

**C17H31ClNO3PS (±0.3 kcal/mol)**

isomer	ΔH relative to the lowest isomer listed (kcal/mol)
CN[C@@]1([C@@H](O[C@@H]2COC[C@H]3CCCC[C@@]32O)P(C)C)C[C@@H](Cl)CS1	0.0
CN[C@@]1([C@@H](O[C@H]2COC[C@@H]3CCCC[C@@]32O)P(C)C)C[C@H](Cl)CS1	5.1
CN[C@@]1([C@@H](O[C@H]2COC[C@H]3CCCC[C@@]32O)P(C)C)C[C@@H](Cl)CS1	5.5
CN[C@@]1([C@@H](O[C@H]2COC[C@@H]3CCCC[C@]32O)P(C)C)C[C@H](Cl)CS1	5.9

**C8H9F3O4 (±0.2 kcal/mol)**

isomer	ΔH relative to the lowest isomer listed (kcal/mol)
CC(=O)C/C=C/C(=O)OCOC(F)(F)F	0.0
CC(=O)C/C=C\C(=O)OCOC(F)(F)F	0.1

**C17H17N (±0.8 kcal/mol)**

isomer	ΔH relative to the lowest isomer listed (kcal/mol)
CC(C)c1cccc2cc(-c3ccccc3)[nH]c12	0.0
Cc1ccc([C@@H](C#N)CCc2ccccc2)cc1	11.2
CC(C)[C@@H](c1ccccc1)c1ccc(C#N)cc1	11.8
N#C[C@@H](CCc1ccccc1)Cc1ccccc1	12.5
N#Cc1ccc(CCCCc2ccccc2)cc1	12.8
C=CCc1cccc(/C=C/c2ccc(N)cc2)c1	29.2
Nc1ccc(-c2cccc(/C=C/C3CC3)c2)cc1	35.0
C(=C\C1CCC1)/c1cccc(-c2ccncc2)c1	40.6

**C5H8OS (±0.3 kcal/mol)**

isomer	ΔH relative to the lowest isomer listed (kcal/mol)
CSC(=O)C1CC1	0.0
CS[C@@H]1C[C@H]1C=O	12.8
O[C@@H]1C[C@@H]1/C=C\S	24.5